Reaction thermochemistry, calculated (isolated molecules, 298.15 K, ±0.02 eV):

reaction: reaction enthalpy (eV); Gibbs energy of reaction (eV); log10 K
C=COCOC(C)=O + 1,3-butadiene (C=CC=C) ⇌ CC(=O)OCOC1CC=CCC1: -1.696; -1.063; 18.0
C=COCOC(C)=O + hydrogen chloride (Cl) ⇌ CC(=O)OCOC(C)Cl: -0.761; -0.311; 5.3
C=COCOC(C)=O + hydrogen ([H][H]) ⇌ CCOCOC(C)=O: -1.242; -0.888; 15.0
C=COCOC(C)=O + methane (C) ⇌ C=COCOC=O + ethane (CC): 0.450; 0.438; -7.4
C#CC1C=COC=C1 + hydrogen ([H][H]) ⇌ C#CC1C=COCC1: -1.167; -0.770; 13.0
C#CC1C=COC=C1 + bromine (BrBr) ⇌ C#CC1C=COC(Br)C1Br: -1.101; -0.586; 9.9
C#CC1C=COC=C1 + hydrogen chloride (Cl) ⇌ C#CC1C=COC(Cl)C1: -0.649; -0.162; 2.7
C#CC1C=COC=C1 + hydrogen bromide (Br) ⇌ C#CC1C=COC(Br)C1: -0.715; -0.228; 3.9
O=[N+]([O-])c1nnco1 + 3 hydrogen ([H][H]) ⇌ Nc1nnco1 + 2 water (O): -5.603; -5.450; 92.1
O=[N+]([O-])c1nnco1 + chlorine (ClCl) ⇌ O=[N+]([O-])c1nnc(Cl)o1 + hydrogen chloride (Cl): -1.021; -0.998; 16.9
O=[N+]([O-])c1nnco1 + nitric acid (O[N+](=O)[O-]) ⇌ O=[N+]([O-])c1nnc([N+](=O)[O-])o1 + water (O): -0.520; -0.452; 7.6
NCCOC=CS + methane (C) ⇌ CCOC=CS + methylamine (CN): 0.213; 0.100; -1.7
NCCOC=CS + bromine (BrBr) ⇌ NCCOC(Br)C(S)Br: -1.067; -0.555; 9.4
NCCOC=CS + hydrogen ([H][H]) ⇌ NCCOCCS: -1.131; -0.761; 12.9
NCCOC=CS + hydrogen chloride (Cl) ⇌ NCCOC(Cl)CS: -0.709; -0.249; 4.2
C#CCC(C)(C)C(N)=O + methane (C) ⇌ C#CCC(C)C + acetamide (CC(N)=O): 0.160; -0.011; 0.2
C#CCC(C)(C)C(N)=O + methane (C) ⇌ acetylene (C#C) + CCC(C)(C)C(N)=O: 0.338; 0.321; -5.4
C#CCC(C)(C)C(N)=O + hydrogen ([H][H]) ⇌ C=CCC(C)(C)C(N)=O: -1.733; -1.366; 23.1
C#CCC(C)(C)C(N)=O + chlorine (ClCl) ⇌ C#CC(Cl)C(C)(C)C(N)=O + hydrogen chloride (Cl): -1.169; -1.134; 19.2
OC=Cc1ccncc1 + chlorine (ClCl) ⇌ OC=Cc1ccncc1Cl + hydrogen chloride (Cl): -1.237; -1.212; 20.5
OC=Cc1ccncc1 + hydrogen ([H][H]) ⇌ OCCc1ccncc1: -1.030; -0.668; 11.3
OC=Cc1ccncc1 + water (O) ⇌ OC(O)Cc1ccncc1: -0.607; -0.120; 2.0
OC=Cc1ccncc1 + hydrogen bromide (Br) ⇌ OCC(Br)c1ccncc1: -0.487; -0.025; 0.4